Relaxed molecules: calculated positions (Å); atoms in the order of the SMILES, hydrogens last

| atom | x (Å) | y (Å) | z (Å) |
| --- | --- | --- | --- |
| C1 | 1.886 | 1.670 | -1.590 |
| C2 | 0.855 | 2.286 | -1.016 |
| C3 | -0.528 | 1.721 | -0.937 |
| C4 | -0.960 | 1.486 | 0.506 |
| C5 | -2.441 | 1.174 | 0.646 |
| O6 | -3.354 | 1.617 | -0.001 |
| N7 | -2.569 | 0.296 | 1.710 |
| C8 | -1.364 | -0.148 | 2.233 |
| O9 | -1.248 | -0.840 | 3.209 |
| C10 | -0.259 | 0.371 | 1.316 |
| C11 | 0.291 | -0.779 | 0.504 |
| C12 | 1.644 | -1.093 | 0.575 |
| C13 | 2.172 | -2.142 | -0.171 |
| C14 | 1.345 | -2.891 | -1.000 |
| C15 | -0.011 | -2.591 | -1.071 |
| C16 | -0.536 | -1.545 | -0.322 |
| H17 | 1.770 | 0.693 | -2.043 |
| H18 | 2.867 | 2.121 | -1.622 |
| H19 | 1.005 | 3.260 | -0.559 |
| H20 | -1.248 | 2.413 | -1.379 |
| H21 | -0.582 | 0.793 | -1.505 |
| H22 | -0.829 | 2.425 | 1.055 |
| H23 | -3.461 | 0.018 | 2.086 |
| H24 | 0.542 | 0.767 | 1.938 |
| H25 | 2.291 | -0.507 | 1.214 |
| H26 | 3.226 | -2.370 | -0.104 |
| H27 | 1.752 | -3.705 | -1.582 |
| H28 | -0.663 | -3.173 | -1.707 |
| H29 | -1.595 | -1.328 | -0.385 |

Bonds of each atom but hydrogen, with their lengths:
C1: C2 1.331, H17 1.083, H18 1.080
C2: C1 1.331, C3 1.496, H19 1.086
C3: C2 1.496, C4 1.524, H20 1.092, H21 1.089
C4: C3 1.524, C5 1.520, C10 1.546, H22 1.096
C5: C4 1.520, O6 1.204, N7 1.385
O6: C5 1.204
N7: C5 1.385, C8 1.387, H23 1.007
C8: N7 1.387, O9 1.202, C10 1.527
O9: C8 1.202
C10: C4 1.546, C8 1.527, C11 1.511, H24 1.089
C11: C10 1.511, C12 1.391, C16 1.397
C12: C11 1.391, C13 1.391, H25 1.082
C13: C12 1.391, C14 1.390, H26 1.080
C14: C13 1.390, C15 1.391, H27 1.080
C15: C14 1.391, C16 1.390, H28 1.081
C16: C11 1.397, C15 1.390, H29 1.083

Double bonds: C1=C2, C5=O6, C8=O9
Aromatic bonds: C11:C12, C11:C16, C12:C13, C13:C14, C14:C15, C15:C16

SMILES: C=CC[C@H]1C(=O)NC(=O)[C@H]1c1ccccc1

---

| atom | x (Å) | y (Å) | z (Å) |
| --- | --- | --- | --- |
| O1 | -0.909 | -2.416 | 0.691 |
| C2 | 0.392 | -2.419 | 0.251 |
| F3 | 1.246 | -2.162 | 1.319 |
| C4 | 0.680 | -1.389 | -0.833 |
| C5 | 0.251 | -0.006 | -0.429 |
| C6 | -0.969 | 0.512 | -0.863 |
| C7 | -1.400 | 1.775 | -0.465 |
| C8 | -0.588 | 2.508 | 0.378 |
| F9 | -0.991 | 3.728 | 0.767 |
| C10 | 0.628 | 2.029 | 0.833 |
| C11 | 1.040 | 0.768 | 0.425 |
| H12 | -1.170 | -1.502 | 0.849 |
| H13 | 0.611 | -3.431 | -0.083 |
| H14 | 1.748 | -1.419 | -1.045 |
| H15 | 0.149 | -1.701 | -1.732 |
| H16 | -1.590 | -0.073 | -1.530 |
| H17 | -2.340 | 2.186 | -0.801 |
| H18 | 1.230 | 2.638 | 1.490 |
| H19 | 1.983 | 0.375 | 0.778 |

Bonds of each atom but hydrogen, with their lengths:
O1: C2 1.373, H12 0.964
C2: O1 1.373, F3 1.391, C4 1.523, H13 1.088
F3: C2 1.391
C4: C2 1.523, C5 1.503, H14 1.089, H15 1.090
C5: C4 1.503, C6 1.395, C11 1.397
C6: C5 1.395, C7 1.393, H16 1.083
C7: C6 1.393, C8 1.381, H17 1.080
C8: C7 1.381, F9 1.342, C10 1.384
F9: C8 1.342
C10: C8 1.384, C11 1.388, H18 1.079
C11: C5 1.397, C10 1.388, H19 1.081

Aromatic bonds: C5:C6, C5:C11, C6:C7, C7:C8, C8:C10, C10:C11

SMILES: O[C@H](F)Cc1ccc(F)cc1

---

| atom | x (Å) | y (Å) | z (Å) |
| --- | --- | --- | --- |
| C1 | 1.770 | 0.475 | 1.724 |
| C2 | 0.849 | 0.188 | 0.591 |
| C3 | -0.525 | 0.191 | 0.503 |
| C4 | -0.807 | -0.171 | -0.833 |
| C5 | -2.122 | -0.316 | -1.503 |
| Cl6 | -3.097 | -1.630 | -0.764 |
| N7 | 0.305 | -0.385 | -1.526 |
| N8 | 1.293 | -0.158 | -0.642 |
| H9 | 2.389 | -0.391 | 1.960 |
| H10 | 2.429 | 1.313 | 1.498 |
| H11 | 1.193 | 0.729 | 2.608 |
| H12 | -1.223 | 0.402 | 1.292 |
| H13 | -2.724 | 0.582 | -1.418 |
| H14 | -1.977 | -0.570 | -2.547 |
| H15 | 2.245 | -0.259 | -0.942 |

Bonds of each atom but hydrogen, with their lengths:
C1: C2 1.488, H9 1.090, H10 1.090, H11 1.086
C2: C1 1.488, C3 1.377, N8 1.355
C3: C2 1.377, C4 1.413, H12 1.074
C4: C3 1.413, C5 1.483, N7 1.328
C5: C4 1.483, Cl6 1.795, H13 1.084, H14 1.084
Cl6: C5 1.795
N7: C4 1.328, N8 1.345
N8: C2 1.355, N7 1.345, H15 1.003

Aromatic bonds: C2:C3, C2:N8, C3:C4, C4:N7, N7:N8

SMILES: Cc1cc(CCl)n[nH]1